**Effects of one substituent, computed (gas phase, 298.15 K, ±0.6 kcal/mol)**

Bond dissociation enthalpy

substituent: molecule, product, bond dissociation enthalpy (kcal/mol)
methylthio: CSc1c[nH]c2cc(C(C)=O)ccc12, CSc1[c][nH]c2cc(C(C)=O)ccc12 + [H], 120.0
nitro: CC(=O)c1ccc2c([N+](=O)[O-])c[nH]c2c1, CC(=O)c1ccc2c([N+](=O)[O-])[c][nH]c2c1 + [H], 122.0
mercapto: CC(=O)c1ccc2c(S)c[nH]c2c1, CC(=O)c1ccc2c(S)[c][nH]c2c1 + [H], 119.9
H: CC(=O)c1ccc2cc[nH]c2c1, CC(=O)c1ccc2c[c][nH]c2c1 + [H], 119.1
methyl: CC(=O)c1ccc2c(C)c[nH]c2c1, CC(=O)c1ccc2c(C)[c][nH]c2c1 + [H], 119.1
cyano: CC(=O)c1ccc2c(C#N)c[nH]c2c1, CC(=O)c1ccc2c(C#N)[c][nH]c2c1 + [H], 120.7
tert-butyl: CC(=O)c1ccc2c(C(C)(C)C)c[nH]c2c1, CC(=O)c1ccc2c(C(C)(C)C)[c][nH]c2c1 + [H], 118.6
amino: CC(=O)c1ccc2c(N)c[nH]c2c1, CC(=O)c1ccc2c(N)[c][nH]c2c1 + [H], 110.9

Deprotonation enthalpy

substituent: molecule, product, deprotonation enthalpy (kcal/mol)
nitrosooxy: NC(=O)CCON=O, NC(=O)[CH-]CON=O, 358.6
formyl: NC(=O)CCC=O, NC(=O)[CH-]CC=O, 364.7
acetyl: CC(=O)CCC(N)=O, CC(=O)C[CH-]C(N)=O, 365.3
hydroxy: NC(=O)CCO, NC(=O)[CH-]CO, 368.2
H: CCC(N)=O, C[CH-]C(N)=O, 377.1
amino: NCCC(N)=O, NC[CH-]C(N)=O, 372.2
cyano: N#CCCC(N)=O, N#CC[CH-]C(N)=O, 361.7
fluoro: NC(=O)CCF, NC(=O)[CH-]CF, 364.0

Esterification with methanol with CO

substituent: molecule, product, reaction enthalpy (kcal/mol)
tert-butyl: CC(C)(C)CC(C(=O)O)C(=O)O, COC(=O)C(CC(C)(C)C)C(=O)O + O, -5.7
vinyl: C=CCC(C(=O)O)C(=O)O, C=CCC(C(=O)O)C(=O)OC + O, -5.5
phenyl: O=C(O)C(Cc1ccccc1)C(=O)O, COC(=O)C(Cc1ccccc1)C(=O)O + O, -5.0
H: CC(C(=O)O)C(=O)O, COC(=O)C(C)C(=O)O + O, -5.7
fluoro: O=C(O)C(CF)C(=O)O, COC(=O)C(CF)C(=O)O + O, -5.5
cyanomethyl: N#CCCC(C(=O)O)C(=O)O, COC(=O)C(CCC#N)C(=O)O + O, -5.8
cyano: N#CCC(C(=O)O)C(=O)O, COC(=O)C(CC#N)C(=O)O + O, -6.1
hydroxy: O=C(O)C(CO)C(=O)O, COC(=O)C(CO)C(=O)O + O, -5.7